# Reaction thermochemistry (computed, isolated molecules, 298.15 K, machine-learned potential, ±0.03 eV)

reaction: type, heat of reaction (eV)
CBc1ccc(F)cc1 + chlorine (ClCl) = CBc1ccc(F)cc1Cl + hydrogen chloride (Cl): chlorination of the aromatic ring, -1.153
CBc1ccc(F)cc1 + nitric acid (O[N+](=O)[O-]) = CBc1ccc(F)c([N+](=O)[O-])c1 + water (O): nitration of the aromatic ring with nitric acid, -0.990
CBc1ccc(F)cc1 + chlorine (ClCl) = Fc1ccc(BCCl)cc1 + hydrogen chloride (Cl): chlorination of a saturated carbon, -1.086
CBc1ccco1 + chlorine (ClCl) = ClCBc1ccco1 + hydrogen chloride (Cl): chlorination of a saturated carbon, -1.084
CBc1cccs1 + chlorine (ClCl) = ClCBc1cccs1 + hydrogen chloride (Cl): chlorination of a saturated carbon, -1.075
CBc1cccs1 + nitric acid (O[N+](=O)[O-]) = CBc1cc([N+](=O)[O-])cs1 + water (O): nitration of the aromatic ring with nitric acid, -1.223
CBc1cccs1 + nitric acid (O[N+](=O)[O-]) = CBc1ccc([N+](=O)[O-])s1 + water (O): nitration of the aromatic ring with nitric acid, -1.082
CBc1cccs1 + chlorine (ClCl) = CBc1ccc(Cl)s1 + hydrogen chloride (Cl): chlorination of the aromatic ring, -1.119
CC#CBCC1CCC1 + chlorine (ClCl) = CC#CBCC1CC(Cl)C1 + hydrogen chloride (Cl): chlorination of a saturated carbon, -1.418
CC#CBCC1CCC1 + chlorine (ClCl) = CC#CBCC1(Cl)CCC1 + hydrogen chloride (Cl): chlorination of a saturated carbon, -1.434
CC#CBCC1CCC1 + hydrogen ([H][H]) = CC=CBCC1CCC1: hydrogenation of the C#C bond to C=C, -1.426
CC#CBCC1CCC1 + hydrogen ([H][H]) = CC#CBCC(C)CC: opening of the four-membered ring with hydrogen, -1.502
CC#CBCc1cccs1 + chlorine (ClCl) = CC#CBC(Cl)c1cccs1 + hydrogen chloride (Cl): chlorination of a saturated carbon, -1.235
CC#CBCc1cccs1 + methane (C) = C#CBCc1cccs1 + ethane (CC): exchange of groups with methane, 0.366
CC#CBCc1cccs1 + chlorine (ClCl) = CC#CBCc1ccc(Cl)s1 + hydrogen chloride (Cl): chlorination of the aromatic ring, -1.131
CC#CCBC#N + hydrogen ([H][H]) = CC=CCBC#N: hydrogenation of the C#C bond to C=C, -1.781
CC#CCBC#N + methane (C) = propyne (C#CC) + CCBC#N: exchange of groups with methane, 0.256
CC#CCBC#N + chlorine (ClCl) = N#CBCC#CCCl + hydrogen chloride (Cl): chlorination of a saturated carbon, -1.037